# Conformers (computed, isolated molecules, atoms numbered as in the SMILES, hydrogens last, from a machine-learned potential, ±0.4 kJ/mol)

## C#C[C@]1(/C=N/O)CC[C@H](Br)C[C@](F)([C@H](C)Nc2ccns2)C1

conformer: shape | ΔE (kJ/mol)
1: C2-C3-C4-N5 -124°; C4-N5-O6-H25 -180°; C11-C12-C14-C15 69°; C12-C14-N16-C17 -150°; C14-N16-C17-C18 -160° | 0.00
2: C2-C3-C4-N5 -123°; C4-N5-O6-H25 180°; C11-C12-C14-C15 -57°; C12-C14-N16-C17 -100°; C14-N16-C17-C18 23° | 2.29
3: C2-C3-C4-N5 -116°; C4-N5-O6-H25 179°; C11-C12-C14-C15 62°; C12-C14-N16-C17 -146°; C14-N16-C17-C18 -159° | 3.98
4: C2-C3-C4-N5 -120°; C4-N5-O6-H25 -179°; C11-C12-C14-C15 177°; C12-C14-N16-C17 -162°; C14-N16-C17-C18 21° | 5.74
5: C2-C3-C4-N5 -106°; C4-N5-O6-H25 179°; C11-C12-C14-C15 66°; C12-C14-N16-C17 -137°; C14-N16-C17-C18 -155° | 6.15

## C#C[C@]1(/C=N/O)CC[C@@H](Br)C[C@@](F)([C@H](C)Nc2ccns2)C1

1: C2-C3-C4-N5 -124°; C4-N5-O6-H25 -179°; C11-C12-C14-C15 -49°; C12-C14-N16-C17 -164°; C14-N16-C17-C18 18° | 0.00
2: C2-C3-C4-N5 134°; C4-N5-O6-H25 180°; C11-C12-C14-C15 63°; C12-C14-N16-C17 -99°; C14-N16-C17-C18 23° | 0.54
3: C2-C3-C4-N5 118°; C4-N5-O6-H25 -180°; C11-C12-C14-C15 54°; C12-C14-N16-C17 -158°; C14-N16-C17-C18 -8° | 1.66
4: C2-C3-C4-N5 135°; C4-N5-O6-H25 179°; C11-C12-C14-C15 60°; C12-C14-N16-C17 -157°; C14-N16-C17-C18 161° | 2.74

## C#C[C@]1(/C=N/O)CC[C@@H](Br)C[C@@](F)([C@@H](C)Nc2ccns2)C1

1: C2-C3-C4-N5 133°; C4-N5-O6-H25 179°; C11-C12-C14-C15 179°; C12-C14-N16-C17 160°; C14-N16-C17-C18 159° | 0.00
2: C2-C3-C4-N5 -135°; C4-N5-O6-H25 179°; C11-C12-C14-C15 -174°; C12-C14-N16-C17 158°; C14-N16-C17-C18 159° | 0.62
3: C2-C3-C4-N5 -130°; C4-N5-O6-H25 -176°; C11-C12-C14-C15 -175°; C12-C14-N16-C17 162°; C14-N16-C17-C18 -18° | 3.09
4: C2-C3-C4-N5 -134°; C4-N5-O6-H25 -176°; C11-C12-C14-C15 -179°; C12-C14-N16-C17 163°; C14-N16-C17-C18 -20° | 5.70
5: C2-C3-C4-N5 8°; C4-N5-O6-H25 179°; C11-C12-C14-C15 172°; C12-C14-N16-C17 164°; C14-N16-C17-C18 -22° | 9.04

## C#C[C@]1(/C=N\O)CC[C@H](Br)C[C@](F)([C@H](C)Nc2ccns2)C1

1: C2-C3-C4-N5 -57°; C4-N5-O6-H25 178°; C11-C12-C14-C15 -176°; C12-C14-N16-C17 -161°; C14-N16-C17-C18 -160° | 0.00
2: C2-C3-C4-N5 -59°; C4-N5-O6-H25 178°; C11-C12-C14-C15 -64°; C12-C14-N16-C17 -102°; C14-N16-C17-C18 -152° | 1.52
3: C2-C3-C4-N5 56°; C4-N5-O6-H25 -179°; C11-C12-C14-C15 62°; C12-C14-N16-C17 -148°; C14-N16-C17-C18 -158° | 1.73
4: C2-C3-C4-N5 -59°; C4-N5-O6-H25 178°; C11-C12-C14-C15 180°; C12-C14-N16-C17 -160°; C14-N16-C17-C18 -159° | 3.07

## CC(C)(C)[C@H](O)[C@H](O)CB(O)O

1: C1-C2-C5-O6 -70°; C2-C5-O6-H23 -175°; C2-C5-C7-O8 -176°; C5-C7-O8-H25 64°; C5-C7-C9-B10 168°; hydrogen bond O6-H···O8 2.24 Å; hydrogen bond O12-H···O8 1.90 Å | 0.00
2: C1-C2-C5-O6 -62°; C2-C5-O6-H23 -56°; C2-C5-C7-O8 -80°; C5-C7-O8-H25 -109°; C5-C7-C9-B10 57°; hydrogen bond O11-H···O6 1.95 Å | 6.91
3: C1-C2-C5-O6 72°; C2-C5-O6-H23 76°; C2-C5-C7-O8 -52°; C5-C7-O8-H25 -85°; C5-C7-C9-B10 -62° | 15.43
4: C1-C2-C5-O6 67°; C2-C5-O6-H23 78°; C2-C5-C7-O8 -142°; C5-C7-O8-H25 179°; C5-C7-C9-B10 -178°; hydrogen bond O8-H···O12 2.06 Å | 29.02

## CC(C)(C)[C@H](O)[C@@H](O)CB(O)O

1: C1-C2-C5-O6 49°; C2-C5-O6-H23 150°; C2-C5-C7-O8 56°; C5-C7-O8-H25 52°; C5-C7-C9-B10 46°; hydrogen bond O6-H···O11 2.14 Å | 0.00
2: C1-C2-C5-O6 -60°; C2-C5-O6-H23 151°; C2-C5-C7-O8 76°; C5-C7-O8-H25 33°; C5-C7-C9-B10 -180°; hydrogen bond O8-H···O6 2.10 Å | 4.46
3: C1-C2-C5-O6 67°; C2-C5-O6-H23 -89°; C2-C5-C7-O8 81°; C5-C7-O8-H25 152°; C5-C7-C9-B10 70°; hydrogen bond O6-H···O8 2.04 Å | 12.41